## Geometry and vibrations of CC[SiH2]C[S@](C)=O, C4H12OSSi (calculated, isolated molecules, Å, at the energy minimum)

19
C4H12OSSi
C -0.1981 0.8447 -0.9670
H 1.5469 0.7996 3.1620
Si -1.0933 0.0670 0.5116
H -0.8988 1.1915 -1.7286
H -1.7648 -1.1776 0.0845
H 0.3690 1.7116 -0.6221
H 0.5920 -1.1141 1.8024
H 0.4295 1.9058 2.3750
H 1.6779 1.0850 1.4353
H -0.9653 -1.5791 -2.1267
H 0.3945 -1.9906 -3.2056
C 0.9689 0.9648 2.2539
H -0.6185 -0.3828 2.8504
C -0.1691 -1.1795 -2.7516
C 0.0199 -0.2043 1.9812
O 1.4249 -1.2045 -0.6537
S 0.9941 -0.2705 -1.7288
H -2.1472 1.0530 0.8508
H -0.5625 -0.5200 -3.5232

Frequencies (harmonic, cm-1): 36, 52, 123, 151, 159, 220, 222, 283, 302, 337, 414, 504, 599, 654, 674, 711, 733, 750, 794, 876, 951, 960, 970, 989, 1007, 1050, 1078, 1100, 1164, 1272, 1280, 1333, 1413, 1423, 1454, 1458, 1474, 1507, 1519, 2215, 2244, 3030, 3036, 3044, 3049, 3094, 3108, 3110, 3114, 3151, 3159
Zero-point energy: 96.3 kcal/mol
Entropy at 298.15 K (vibrations below 60 cm^-1 counted as 60): 417.2 J/(mol K)
Rotational constants (GHz): 2.961, 1.123, 0.987